Computed reaction enthalpies from bond strengths (isolated molecules, 298.15 K, bond dissociation enthalpies in kJ/mol, machine-learned potential, ±2 kJ/mol)

CCNC(=O)OCC=O + hydrogen, [H][H] -> CNC(=O)OCC=O + methane, C: ΔH -44 kJ/mol
  broken: C-C in CCNC(=O)OCC=O 354, H-H in hydrogen, [H][H] 435
  formed: C-H in CNC(=O)OCC=O 395, C-H in methane, C 438